Calculated reaction enthalpies from bond strengths (gas phase, 298.15 K, bond dissociation enthalpies in kcal/mol, ±0.5 kcal/mol)

CCOC(=O)CC(C)C + CCl → CC(C)CC(=O)OC(C)C + Cl
Broken: C-H in CCOC(=O)CC(C)C 97.8, C-Cl in CCl 83.6
Formed: C-C in CC(C)CC(=O)OC(C)C 89.7, H-Cl in Cl 103.0
ΔH = 181.4 - 192.7 = -11.3 kcal/mol